Enthalpies of homolysis (calculated, isolated molecules, 298.15 K, from a machine-learned potential, ±0.5 kcal/mol)

CS(=O)(=O)CSCC#N

bond: radicals formed, enthalpy of homolysis (kcal/mol)
C-S: [CH3] + N#CCSC[S](=O)=O, 72.8
C-S: C[S](=O)=O + [CH2]SCC#N, 65.6
C-S: [CH2]S(C)(=O)=O + N#CC[S], 78.7
C-S: CS(=O)(=O)C[S] + [CH2]C#N, 67.1
C-C: [CH2]SCS(C)(=O)=O + [C]#N, 112.3
C-H: [CH2]S(=O)(=O)CSCC#N + [H], 104.8
C-H: CS(=O)(=O)[CH]SCC#N + [H], 94.1
C-H: CS(=O)(=O)CS[CH]C#N + [H], 88.7

CS(=O)(=O)CSCC(=O)O

C-S: [CH3] + O=C(O)CSC[S](=O)=O, 72.6
C-S: C[S](=O)=O + [CH2]SCC(=O)O, 65.8
C-S: [CH2]S(C)(=O)=O + O=C(O)C[S], 78.7
C-S: CS(=O)(=O)C[S] + [CH2]C(=O)O, 71.6
C-C: [CH2]SCS(C)(=O)=O + O=[C]O, 86.0
C-O: CS(=O)(=O)CSC[C]=O + [OH], 108.3
C-H: [CH2]S(=O)(=O)CSCC(=O)O + [H], 104.7
C-H: CS(=O)(=O)[CH]SCC(=O)O + [H], 95.6
C-H: CS(=O)(=O)CS[CH]C(=O)O + [H], 89.3
O-H: CS(=O)(=O)CSCC([O])=O + [H], 110.1

CS(=O)(=O)CSCC(N)=O

C-S: [CH3] + NC(=O)CSC[S](=O)=O, 73.4
C-S: C[S](=O)=O + [CH2]SCC(N)=O, 66.2
C-S: [CH2]S(C)(=O)=O + NC(=O)C[S], 78.3
C-S: CS(=O)(=O)C[S] + [CH2]C(N)=O, 74.8
C-C: [CH2]SCS(C)(=O)=O + N[C]=O, 83.3
C-N: CS(=O)(=O)CSC[C]=O + [NH2], 100.4
C-H: [CH2]S(=O)(=O)CSCC(N)=O + [H], 104.8
C-H: CS(=O)(=O)[CH]SCC(N)=O + [H], 93.2
C-H: CS(=O)(=O)CS[CH]C(N)=O + [H], 93.4
N-H: CS(=O)(=O)CSCC([NH])=O + [H], 113.3

CS(=O)(=O)CSCCCO

C-S: [CH3] + O=[S](=O)CSCCCO, 72.7
C-S: C[S](=O)=O + [CH2]SCCCO, 65.3
C-S: [CH2]S(C)(=O)=O + OCCC[S], 77.0
C-S: CS(=O)(=O)C[S] + [CH2]CCO, 77.6
C-C: [CH2]SCS(C)(=O)=O + [CH2]CO, 85.1
C-C: [CH2]CSCS(C)(=O)=O + [CH2]O, 85.9
C-O: [CH2]CCSCS(C)(=O)=O + [OH], 95.1
C-H: [CH2]S(=O)(=O)CSCCCO + [H], 103.8
C-H: CS(=O)(=O)[CH]SCCCO + [H], 91.2
C-H: CS(=O)(=O)CS[CH]CCO + [H], 91.3
C-H: CS(=O)(=O)CSC[CH]CO + [H], 95.9
C-H: CS(=O)(=O)CSCC[CH]O + [H], 93.5
O-H: CS(=O)(=O)CSCCC[O] + [H], 104.8

CS(=O)(=O)CSCCN

C-S: [CH3] + NCCSC[S](=O)=O, 72.1
C-S: C[S](=O)=O + [CH2]SCCN, 65.9
C-S: [CH2]S(C)(=O)=O + NCC[S], 77.8
C-S: CS(=O)(=O)C[S] + [CH2]CN, 78.7
C-C: [CH2]SCS(C)(=O)=O + [CH2]N, 78.7
C-N: [CH2]CSCS(C)(=O)=O + [NH2], 85.9
C-H: [CH2]S(=O)(=O)CSCCN + [H], 104.7
C-H: CS(=O)(=O)[CH]SCCN + [H], 93.6
C-H: CS(=O)(=O)CS[CH]CN + [H], 95.1
C-H: CS(=O)(=O)CSC[CH]N + [H], 87.9
N-H: CS(=O)(=O)CSCC[NH] + [H], 100.8

CS(=O)(=O)CSCCO

C-S: [CH3] + O=[S](=O)CSCCO, 73.4
C-S: C[S](=O)=O + [CH2]SCCO, 65.5
C-S: [CH2]S(C)(=O)=O + OCC[S], 77.7
C-S: CS(=O)(=O)C[S] + [CH2]CO, 78.9
C-C: [CH2]SCS(C)(=O)=O + [CH2]O, 83.3
C-O: [CH2]CSCS(C)(=O)=O + [OH], 94.8
C-H: [CH2]S(=O)(=O)CSCCO + [H], 104.8
C-H: CS(=O)(=O)[CH]SCCO + [H], 94.3
C-H: CS(=O)(=O)CS[CH]CO + [H], 95.1
C-H: CS(=O)(=O)CSC[CH]O + [H], 94.1
O-H: CS(=O)(=O)CSCC[O] + [H], 107.6